Geometry and vibrations (computed, gas phase, Å, at the energy minimum)

**CC(=O)[C@@H](O)[C@@H]1C[C@](C)(S)Nc2nc(NO)[nH]c21, C10H16N4O3S**

Vibrational wavenumbers, cm⁻¹: 34, 49, 60, 69, 79, 103, 151, 178, 187, 200, 223, 231, 246, 258, 281, 302, 319, 325, 351, 380, 385, 414, 432, 445, 466, 514, 536, 550, 561, 614, 634, 670, 677, 694, 721, 750, 776, 820, 833, 860, 900, 915, 952, 984, 999, 1027, 1040, 1047, 1065, 1070, 1113, 1131, 1140, 1202, 1215, 1223, 1235, 1255, 1270, 1296, 1330, 1344, 1352, 1368, 1387, 1398, 1407, 1412, 1435, 1450, 1473, 1483, 1491, 1493, 1504, 1507, 1552, 1604, 1687, 1754, 2700, 2973, 3013, 3039, 3041, 3074, 3117, 3121, 3126, 3129, 3162, 3520, 3550, 3670, 3684, 3826
Zero-point energy: 171.0 kcal/mol
Entropy at 298.15 K (vibrations below 60 cm^-1 counted as 60): 572.5 J/(mol K)
Rotational constants (GHz): 0.514, 0.300, 0.228

34
CC(=O)[C@@H](O)[C@@H]1C[C@](C)(S)Nc2nc(NO)[nH]c21 C10H16N4O3S
S 3.682 -1.782 0.060
C 0.229 0.297 1.178
H 1.864 2.715 -0.612
C -0.028 1.806 1.322
N 1.221 -1.565 -0.951
O -1.213 1.967 2.064
N -1.103 -1.549 -1.732
C 0.888 2.506 -1.047
H 2.286 0.049 1.811
O -1.197 3.214 -0.164
C -2.169 -0.928 -1.280
H -0.046 -0.110 2.157
H 1.967 -2.410 2.295
C 1.450 -2.529 1.343
H -2.591 0.442 0.258
H 3.816 -0.876 -0.916
O -4.205 0.093 -1.637
H 0.661 3.232 -1.822
H 0.820 2.262 1.853
N -1.940 -0.184 -0.180
N -3.449 -1.104 -1.818
H 2.126 0.641 0.167
H -3.355 -1.248 -2.816
H -1.696 2.680 1.622
C -0.582 -0.324 0.103
H -5.020 -0.232 -1.247
H 1.654 -3.527 0.958
H 1.323 -2.478 -1.375
H 0.378 -2.436 1.511
C 1.908 -1.470 0.339
C -0.186 2.559 -0.003
C 1.705 -0.050 0.895
C -0.116 -1.168 -0.855
H 0.919 1.505 -1.481

**CC(=O)[C@@H](O)[C@H]1C[C@@](C)(S)Nc2nc(NO)[nH]c21, C10H16N4O3S**

Vibrational wavenumbers, cm⁻¹: 41, 50, 62, 75, 88, 96, 122, 140, 164, 192, 218, 234, 248, 270, 280, 295, 300, 319, 354, 375, 388, 402, 424, 447, 464, 484, 533, 562, 575, 596, 639, 656, 672, 703, 735, 743, 787, 826, 855, 877, 903, 915, 959, 988, 1000, 1020, 1038, 1040, 1063, 1072, 1107, 1132, 1138, 1202, 1208, 1217, 1231, 1257, 1279, 1296, 1320, 1336, 1359, 1371, 1385, 1400, 1407, 1409, 1437, 1450, 1472, 1482, 1486, 1492, 1504, 1505, 1558, 1602, 1679, 1764, 2701, 2988, 3035, 3038, 3047, 3056, 3106, 3120, 3125, 3128, 3172, 3520, 3552, 3672, 3710, 3827
Zero-point energy: 170.9 kcal/mol
Entropy at 298.15 K (vibrations below 60 cm^-1 counted as 60): 578.5 J/(mol K)
Rotational constants (GHz): 0.415, 0.312, 0.193

34
CC(=O)[C@@H](O)[C@H]1C[C@@](C)(S)Nc2nc(NO)[nH]c21 C10H16N4O3S
C -1.895 0.226 -1.236
H 5.304 0.950 -1.242
H -0.757 -1.394 -2.087
S -3.638 0.753 -1.350
H -1.631 0.945 0.759
H -3.453 1.924 -0.728
H -1.237 1.479 -2.747
H -2.233 -0.714 0.656
C 0.445 -0.410 1.872
O -0.030 -2.386 3.062
C -1.579 -0.632 3.502
N 3.692 1.631 -1.946
C -1.516 -0.008 0.238
C -0.076 -0.518 0.425
H -0.025 -1.585 0.174
H -2.150 -0.906 -3.059
H -2.394 -1.860 -1.589
H 3.701 1.875 -2.929
H 2.805 -0.071 0.022
H -1.210 0.008 4.305
C 2.401 1.199 -1.623
N 2.145 0.384 -0.583
C 0.760 0.292 -0.495
C 0.297 1.079 -1.504
N -1.058 1.297 -1.769
H -2.148 -0.002 2.823
C -0.388 -1.249 2.834
H 0.436 0.638 2.182
H 1.721 -1.785 2.237
C -1.796 -1.069 -2.043
H -2.209 -1.407 3.928
O 4.613 0.551 -1.776
O 1.780 -0.876 1.912
N 1.320 1.641 -2.227

**CC(=O)[C@@H](O)[C@H]1C[C@](C)(S)Nc2nc(NO)[nH]c21, C10H16N4O3S**

Vibrational wavenumbers, cm⁻¹: 40, 54, 57, 72, 87, 104, 113, 149, 173, 194, 244, 246, 250, 270, 284, 298, 326, 327, 361, 375, 396, 408, 430, 452, 466, 486, 536, 575, 592, 595, 612, 640, 653, 700, 718, 739, 763, 842, 845, 873, 900, 915, 963, 984, 998, 1022, 1040, 1062, 1064, 1077, 1108, 1127, 1152, 1204, 1214, 1216, 1241, 1256, 1288, 1298, 1322, 1338, 1370, 1372, 1385, 1399, 1412, 1415, 1439, 1451, 1470, 1479, 1486, 1495, 1499, 1508, 1556, 1601, 1680, 1766, 2683, 3000, 3019, 3041, 3048, 3055, 3100, 3126, 3128, 3129, 3172, 3521, 3554, 3661, 3709, 3826
Zero-point energy: 171.1 kcal/mol
Entropy at 298.15 K (vibrations below 60 cm^-1 counted as 60): 575.0 J/(mol K)
Rotational constants (GHz): 0.423, 0.323, 0.208

34
CC(=O)[C@@H](O)[C@H]1C[C@](C)(S)Nc2nc(NO)[nH]c21 C10H16N4O3S
C 0.225 -0.242 0.976
H 3.304 -0.383 0.029
H -3.312 -0.465 0.638
O -0.201 0.580 4.918
H 2.549 0.830 -2.677
H -0.104 -0.379 -2.360
H -3.022 0.894 -3.431
N 0.986 -0.041 4.423
H 0.426 1.065 -1.474
C 1.740 -0.593 -1.297
C 2.547 -0.250 -2.536
O -2.618 0.113 0.984
S 1.689 -2.449 -1.237
H 2.121 -0.728 -3.418
H -1.464 1.442 -2.745
H -2.952 2.255 -2.296
O -3.643 -0.448 -1.362
N -0.161 -0.225 2.313
C -1.866 0.508 -0.146
H 3.576 -0.590 -2.425
H 1.180 -2.518 0.001
H -0.530 -0.069 5.545
H -1.108 -0.174 2.646
H 1.767 0.528 4.730
C -0.608 -0.378 -0.246
H -1.566 1.550 -0.013
C -2.521 1.284 -2.550
N 2.378 -0.013 -0.135
H -0.973 -1.405 -0.368
N 2.050 0.060 2.287
C 0.317 -0.024 -1.420
C 1.576 -0.074 1.005
C -2.748 0.372 -1.382
C 0.966 -0.030 3.024

**CSc1cc(O)ccn1, C6H7NOS**

Vibrational wavenumbers, cm⁻¹: 62, 149, 183, 183, 232, 294, 398, 425, 447, 463, 531, 620, 731, 736, 748, 833, 844, 925, 984, 985, 991, 1001, 1097, 1140, 1194, 1288, 1311, 1343, 1359, 1437, 1464, 1481, 1512, 1632, 1642, 3063, 3161, 3168, 3176, 3181, 3225, 3833
Zero-point energy: 76.4 kcal/mol
Entropy at 298.15 K (vibrations below 60 cm^-1 counted as 60): 383.1 J/(mol K)
Rotational constants (GHz): 3.305, 0.895, 0.707

16
CSc1cc(O)ccn1 C6H7NOS
H 1.015 -3.594 -1.723
C -0.657 2.066 0.190
H -0.211 1.598 3.281
H -0.325 -2.456 -2.019
H -0.991 3.092 0.184
S 0.724 -2.194 0.125
H -0.771 1.790 -1.925
H 1.353 -1.903 -2.174
N -0.121 0.059 -1.030
H 0.351 -0.408 2.277
C -0.334 1.433 1.391
C -0.531 1.335 -0.973
O -0.457 2.149 2.534
C 0.683 -2.563 -1.632
C 0.092 0.118 1.367
C 0.180 -0.522 0.126

**N#CCc1cc(=O)c2ccccc2o1, C11H7NO2**

Vibrational wavenumbers, cm⁻¹: 39, 99, 106, 144, 165, 238, 271, 305, 351, 386, 432, 486, 516, 526, 558, 571, 595, 688, 695, 767, 772, 790, 856, 874, 888, 962, 963, 984, 997, 1010, 1046, 1108, 1135, 1170, 1183, 1237, 1248, 1273, 1298, 1347, 1358, 1430, 1466, 1503, 1514, 1626, 1662, 1690, 1730, 2312, 3062, 3104, 3193, 3204, 3213, 3218, 3222
Zero-point energy: 96.6 kcal/mol
Entropy at 298.15 K (vibrations below 60 cm^-1 counted as 60): 433.7 J/(mol K)
Rotational constants (GHz): 1.608, 0.450, 0.352

21
N#CCc1cc(=O)c2ccccc2o1 C11H7NO2
C 1.176 -0.340 0.066
H -0.300 1.996 2.136
H 3.289 -2.464 -1.525
C -1.216 0.924 0.577
C -0.175 1.262 1.354
C 2.376 -1.941 -1.281
H -0.876 -1.708 -2.272
H -3.302 0.643 0.856
C 0.032 -0.607 -0.676
N -2.884 3.259 2.554
C 1.135 0.648 1.162
H 3.237 -0.799 0.334
C 0.034 -1.531 -1.719
O -1.162 0.019 -0.426
O 2.109 0.922 1.842
C 2.356 -1.022 -0.252
C 1.210 -2.193 -2.015
C -2.612 1.467 0.671
H -2.890 1.908 -0.287
H 1.227 -2.910 -2.822
C -2.766 2.467 1.722

**C#CCCOC[Si](C)(C)C, C8H16OSi**

Vibrational wavenumbers, cm⁻¹: 33, 40, 57, 103, 116, 134, 140, 153, 156, 174, 189, 209, 235, 236, 327, 338, 409, 514, 618, 644, 653, 678, 686, 698, 717, 719, 782, 799, 826, 866, 886, 887, 957, 1027, 1093, 1094, 1157, 1229, 1247, 1287, 1288, 1294, 1298, 1310, 1325, 1427, 1457, 1461, 1462, 1467, 1471, 1478, 1485, 1489, 1528, 2178, 2956, 2992, 2994, 3027, 3029, 3030, 3031, 3059, 3106, 3109, 3110, 3111, 3112, 3119, 3120, 3465
Zero-point energy: 137.1 kcal/mol
Entropy at 298.15 K (vibrations below 60 cm^-1 counted as 60): 510.1 J/(mol K)
Rotational constants (GHz): 2.780, 0.382, 0.378

26
C#CCCOC[Si](C)(C)C C8H16OSi
H 0.457 -0.920 -3.685
C 0.071 -0.766 -0.469
C -1.262 -0.118 2.883
H -0.165 -1.729 1.953
H -0.371 0.384 3.261
C -0.498 1.767 -2.062
Si 0.803 0.491 -1.670
H -1.966 0.655 2.578
O -0.319 -0.083 0.717
H 1.987 1.792 0.057
H 1.742 0.254 -3.947
H -0.822 2.272 -1.152
C -0.884 -0.952 1.671
H 2.735 2.036 -1.524
H -1.770 -1.447 1.259
H -0.118 2.522 -2.752
H 3.045 0.554 -0.619
C 2.281 1.293 -0.866
H -1.375 1.308 -2.521
H -2.760 -2.270 5.531
C 1.310 -0.430 -3.215
C -2.334 -1.654 4.779
H 2.058 -1.194 -2.996
C -1.852 -0.943 3.934
H -0.796 -1.273 -0.915
H 0.804 -1.550 -0.229